# Conformers, calculated (isolated molecules, atoms numbered as in the SMILES, hydrogens last, ±0.4 kJ/mol)

## C1CN[C@H]2CC[C@H]3C[C@]32C1

conformer,shape,energy above the lowest (kJ/mol)
1,C5 on C4 equatorial; C8 on C9 axial; C7 on C9 equatorial,0.0
2,differs in other angles,22.8

## C=C/C=C/OCC(=C)CN

conformer,shape,energy above the lowest (kJ/mol)
1,C1-C2-C3-C4 -180°; C3-C4-O5-C6 1°; C4-O5-C6-C7 180°; O5-C6-C7-C8 4°; C6-C7-C9-N10 -58°,0.0
2,C1-C2-C3-C4 -179°; C3-C4-O5-C6 1°; C4-O5-C6-C7 -74°; O5-C6-C7-C8 137°; C6-C7-C9-N10 176°,3.3
3,C1-C2-C3-C4 -179°; C3-C4-O5-C6 0°; C4-O5-C6-C7 180°; O5-C6-C7-C8 -4°; C6-C7-C9-N10 170°,4.6
4,C1-C2-C3-C4 179°; C3-C4-O5-C6 176°; C4-O5-C6-C7 65°; O5-C6-C7-C8 -128°; C6-C7-C9-N10 174°,5.2
5,C1-C2-C3-C4 179°; C3-C4-O5-C6 -170°; C4-O5-C6-C7 -173°; O5-C6-C7-C8 4°; C6-C7-C9-N10 -58°,7.3

## C=C/C=C\OCC(=C)CN

conformer,shape,energy above the lowest (kJ/mol)
1,C1-C2-C3-C4 -180°; C3-C4-O5-C6 -169°; C4-O5-C6-C7 67°; O5-C6-C7-C8 -125°; C6-C7-C9-N10 61°,0.0
2,C1-C2-C3-C4 179°; C3-C4-O5-C6 170°; C4-O5-C6-C7 173°; O5-C6-C7-C8 126°; C6-C7-C9-N10 -172°,4.7
3,C1-C2-C3-C4 177°; C3-C4-O5-C6 164°; C4-O5-C6-C7 170°; O5-C6-C7-C8 129°; C6-C7-C9-N10 81°,4.9
4,C1-C2-C3-C4 -180°; C3-C4-O5-C6 -172°; C4-O5-C6-C7 -180°; O5-C6-C7-C8 127°; C6-C7-C9-N10 -171°,5.1
5,C1-C2-C3-C4 -179°; C3-C4-O5-C6 -171°; C4-O5-C6-C7 -172°; O5-C6-C7-C8 -120°; C6-C7-C9-N10 -173°,5.3

## C=CC#Cc1nccs1

conformer,shape,energy above the lowest (kJ/mol)
1,differs in other angles,0.0
2,differs in other angles,0.0

## C=CC/C=C\N[C@H](C=C)OC(F)(F)F

conformer,shape,energy above the lowest (kJ/mol)
1,C1-C2-C3-C4 -2°; C2-C3-C4-C5 72°; C4-C5-N6-C7 -160°; C5-N6-C7-C8 -171°; N6-C7-C8-C9 -119°,0.0
2,C1-C2-C3-C4 4°; C2-C3-C4-C5 -76°; C4-C5-N6-C7 -144°; C5-N6-C7-C8 -170°; N6-C7-C8-C9 -123°,2.1
3,C1-C2-C3-C4 -123°; C2-C3-C4-C5 68°; C4-C5-N6-C7 141°; C5-N6-C7-C8 55°; N6-C7-C8-C9 -130°,2.4
4,C1-C2-C3-C4 -123°; C2-C3-C4-C5 117°; C4-C5-N6-C7 -155°; C5-N6-C7-C8 -170°; N6-C7-C8-C9 19°,7.7
5,C1-C2-C3-C4 4°; C2-C3-C4-C5 -107°; C4-C5-N6-C7 79°; C5-N6-C7-C8 -169°; N6-C7-C8-C9 -120°,13.1